# Proton affinities of COC(=O)CC=COO, computed (gas phase, 298.15 K, from a machine-learned potential, ±0.5 kcal/mol)

| ion formed | atom | proton affinity (kcal/mol) |
| --- | --- | --- |
| COC(=[OH+])CC=COO | O | 205.2 |
| C[OH+]C(=O)CC=COO | O | 188.2 |